Computed bond dissociation enthalpies (isolated molecules, 298.15 K, from a machine-learned potential, ±2 kJ/mol)

C=CC(NC(=O)c1ccccc1)C(C)(C)C

bond: radicals formed; bond dissociation enthalpy (kJ/mol)
C-H: C=CC(NC(=O)c1cc[c]cc1)C(C)(C)C + [H]; 472
C-H: C=CC(NC(=O)c1c[c]ccc1)C(C)(C)C + [H]; 472
C-H: C=CC(NC(=O)c1[c]cccc1)C(C)(C)C + [H]; 462
C-H: [CH]=CC(NC(=O)c1ccccc1)C(C)(C)C + [H]; 462
C-H: C=[C]C(NC(=O)c1ccccc1)C(C)(C)C + [H]; 450
N-H: C=CC([N]C(=O)c1ccccc1)C(C)(C)C + [H]; 440
C-H: [CH2]C(C)(C)C(C=C)NC(=O)c1ccccc1 + [H]; 425
C-C: C=CC(N[C]=O)C(C)(C)C + [c]1ccccc1; 423
C-N: C=CC([NH])C(C)(C)C + O=[C]c1ccccc1; 402
C-C: [CH]=C + CC(C)(C)[CH]NC(=O)c1ccccc1; 390
C-C: C=CC(NC(=O)c1ccccc1)[C](C)C + [CH3]; 366
C-H: C=C[C](NC(=O)c1ccccc1)C(C)(C)C + [H]; 355
C-N: C=C[CH]C(C)(C)C + [NH]C(=O)c1ccccc1; 335
C-C: C=C[CH]NC(=O)c1ccccc1 + C[C](C)C; 277

CC(C)C(O)C(=O)OCC=O

O-H: CC(C)C([O])C(=O)OCC=O + [H]; 457
C-H: [CH2]C(C)C(O)C(=O)OCC=O + [H]; 427
C-O: CC(C)C(O)[C]=O + [O]CC=O; 425
C-H: C[C](C)C(O)C(=O)OCC=O + [H]; 406
C-C: CC(C)[CH]O + O=[C]OCC=O; 390
C-H: CC(C)C(O)C(=O)O[CH]C=O + [H]; 382
C-O: CC(C)[CH]C(=O)OCC=O + [OH]; 380
C-H: CC(C)C(O)C(=O)OC[C]=O + [H]; 376
C-C: [CH3] + C[CH]C(O)C(=O)OCC=O; 375
C-H: CC(C)[C](O)C(=O)OCC=O + [H]; 349
C-O: CC(C)C(O)C([O])=O + [CH2]C=O; 345
C-C: [CH2]OC(=O)C(O)C(C)C + [CH]=O; 341
C-C: C[CH]C + O=CCOC(=O)[CH]O; 315